Deprotonation enthalpies, computed (gas phase, 298.15 K, ±2 kJ/mol)

CC(=O)C1CCN(F)CC1

ion formed	atom	deprotonation enthalpy (kJ/mol)
CC(=O)[C-]1CCN(F)CC1	C	1501.8
[CH2-]C(=O)C1CCN(F)CC1	C	1502.4

O=CC(O)C(O)c1ccc(F)cc1

ion formed	atom	deprotonation enthalpy (kJ/mol)
O=CC(O)C([O-])c1ccc(F)cc1	O	1443.4
O=CC([O-])C(O)c1ccc(F)cc1	O	1446.9
O=C[C-](O)C(O)c1ccc(F)cc1	C	1462.8

CC(=O)OCOC(=O)c1cccc(Cl)c1

ion formed	atom	deprotonation enthalpy (kJ/mol)
[CH2-]C(=O)OCOC(=O)c1cccc(Cl)c1	C	1504.5

O=C(CO)OCc1ccccc1

ion formed	atom	deprotonation enthalpy (kJ/mol)
O=C(C[O-])OCc1ccccc1	O	1525.2
O=C([CH-]O)OCc1ccccc1	C	1534.1

NCCNCC(=O)O

ion formed	atom	deprotonation enthalpy (kJ/mol)
NCCNCC(=O)[O-]	O	1420.7
NCCN[CH-]C(=O)O	C	1518.5
[NH-]CCNCC(=O)O	N	1578.1